Geometry and vibrations (calculated, isolated molecules, Å, at the energy minimum):

COC(=O)C=C=CC1CCC1, C9H12O2:

Frequencies (harmonic, cm-1): 36, 41, 52, 117, 122, 161, 188, 208, 291, 342, 384, 388, 494, 584, 668, 691, 714, 762, 796, 824, 865, 897, 914, 938, 955, 970, 1033, 1064, 1084, 1122, 1154, 1186, 1203, 1220, 1247, 1256, 1260, 1274, 1276, 1292, 1308, 1369, 1432, 1480, 1484, 1492, 1496, 1509, 1518, 1776, 2016, 3050, 3063, 3064, 3066, 3070, 3120, 3126, 3138, 3143, 3146, 3176, 3192
Zero-point energy: 5.226 eV
Entropy at 298.15 K (vibrations below 60 cm^-1 counted as 60): 448.4 J/(mol K)
Rotational constants (GHz): 2.034, 0.548, 0.497

23
C9H12O2
O -0.824 1.542 1.626
H -3.252 0.345 -0.277
H 0.196 -0.714 -2.874
H -1.283 2.918 3.112
C 0.427 -1.794 -0.899
H 0.400 0.313 -1.440
O -2.764 2.521 1.053
C 0.663 -0.642 -1.895
C -1.490 -0.682 0.192
H 2.461 -2.519 -0.187
H -0.741 -2.475 0.864
C -0.516 2.726 2.367
C -0.659 -1.686 0.124
H 0.439 2.532 2.840
C 1.897 -1.622 -0.432
H 0.329 -2.740 -1.436
H 2.510 -1.628 -2.532
H -0.448 3.582 1.700
H 2.850 -0.064 -1.770
C -2.012 1.579 1.003
H 1.946 -0.919 0.398
C 2.178 -0.917 -1.777
C -2.305 0.345 0.243

CO/C(O)=C\C(=O)COC(F)(F)F, C6H7F3O4:

Frequencies (harmonic, cm-1): 26, 39, 47, 86, 119, 166, 170, 195, 252, 269, 296, 368, 436, 441, 472, 508, 526, 572, 624, 636, 672, 682, 717, 802, 867, 883, 963, 1017, 1091, 1104, 1185, 1186, 1190, 1216, 1238, 1258, 1314, 1320, 1349, 1388, 1444, 1489, 1494, 1509, 1512, 1655, 1736, 3068, 3088, 3150, 3162, 3197, 3223, 3800
Zero-point energy: 3.795 eV
Entropy at 298.15 K (vibrations below 60 cm^-1 counted as 60): 475.6 J/(mol K)
Rotational constants (GHz): 1.388, 0.432, 0.404

20
C6H7F3O4
C 0.572 -1.529 -1.280
C -0.373 -0.389 -0.918
F 1.891 -3.305 0.464
O -1.588 2.129 0.405
F 1.094 -1.537 1.375
O -1.570 -0.620 -1.008
H 1.280 1.013 -0.851
H -0.293 3.816 0.235
F 3.209 -1.679 0.972
C 0.237 0.882 -0.611
H -1.348 0.444 1.588
H 0.102 -2.470 -1.002
H -2.768 0.426 0.522
H 0.728 -1.520 -2.356
O 1.881 -1.415 -0.706
C -0.402 1.994 -0.166
O 0.216 3.176 -0.273
H -2.731 1.516 1.946
C -2.150 1.042 1.162
C 2.012 -1.973 0.502

OCc1ccc(Br)nn1, C5H5BrN2O:

Frequencies (harmonic, cm-1): 55, 96, 165, 272, 273, 316, 398, 409, 481, 508, 641, 676, 748, 829, 837, 998, 1038, 1053, 1074, 1120, 1156, 1184, 1265, 1271, 1281, 1369, 1449, 1479, 1515, 1586, 1622, 3009, 3036, 3194, 3226, 3707
Zero-point energy: 2.687 eV
Entropy at 298.15 K (vibrations below 60 cm^-1 counted as 60): 385.0 J/(mol K)
Rotational constants (GHz): 4.541, 0.484, 0.439

14
C5H5BrN2O
C 0.996 0.522 0.179
O -2.237 -0.458 1.763
H -2.379 -0.824 0.880
H 2.504 0.730 -1.348
C -0.963 0.121 1.750
Br 1.377 -0.571 -3.752
C 1.527 0.363 -1.073
C 0.727 -0.313 -2.005
N -0.974 -0.631 -0.524
C -0.285 -0.002 0.410
H 1.536 1.030 0.966
H -0.328 -0.354 2.505
N -0.469 -0.795 -1.756
H -1.033 1.182 2.007